Isomers (calculated, isolated molecules, 298.15 K)

C16H25N3O2 (±1.3 kJ/mol):

| isomer | ΔH relative to the lowest isomer listed (kJ/mol) |
| --- | --- |
| CO[C@H]1CCCC[C@@H]1C[C@H](Cc1ccnnc1)NC(C)=O | 23.9 |
| CO[C@H]1CCCC[C@H]1C[C@H](Cc1ccnnc1)NC(C)=O | 13.1 |
| CO[C@H]1CCCC[C@H]1C[C@@H](Cc1ccnnc1)NC(C)=O | 11.0 |
| CO[C@H]1CCCC[C@@H]1C[C@@H](Cc1ccnnc1)NC(C)=O | 0.0 |

C4H9N3O3 (±1.9 kJ/mol):

| isomer | ΔH relative to the lowest isomer listed (kJ/mol) |
| --- | --- |
| CO/C(CN)=N/C[N+](=O)[O-] | 439.3 |
| CCNC(=O)[C@H](N)[N+](=O)[O-] | 317.7 |
| NC(=O)CNC(=O)[C@H](N)O | 0.0 |

C14H25ClF2N2O2S (±1.3 kJ/mol):

| isomer | ΔH relative to the lowest isomer listed (kJ/mol) |
| --- | --- |
| C[C@H]1C[C@]2(Cl)C[C@H](O)NCO[C@]2(C)[C@@](C)(SC(F)F)[C@@H](C)N1 | 24.6 |
| C[C@H]1C[C@@]2(Cl)C[C@H](O)NCO[C@]2(C)[C@](C)(SC(F)F)[C@@H](C)N1 | 20.4 |
| C[C@H]1C[C@]2(Cl)C[C@H](O)NCO[C@@]2(C)[C@@](C)(SC(F)F)[C@@H](C)N1 | 12.0 |
| C[C@H]1C[C@@]2(Cl)C[C@H](O)NCO[C@@]2(C)[C@](C)(SC(F)F)[C@H](C)N1 | 0.0 |

C7H15O2PS2 (±2 kJ/mol):

| isomer | ΔH relative to the lowest isomer listed (kJ/mol) |
| --- | --- |
| C[P@](CS(C)(=O)=O)[C@@H]1CC[C@H]1S | 69.5 |
| C[P@](CS(C)(=O)=O)[C@H]1CCSC1 | 0.0 |

C7H7NO3S (±0.9 kJ/mol):

| isomer | ΔH relative to the lowest isomer listed (kJ/mol) |
| --- | --- |
| O=[N+]([O-])/C=C\[C@H](O)c1cccs1 | 9.3 |
| O=[N+]([O-])/C=C/[C@H](O)c1cccs1 | 0.0 |

C9H11ClO2S (±2 kJ/mol):

| isomer | ΔH relative to the lowest isomer listed (kJ/mol) |
| --- | --- |
| O=C(CCCl)C[C@H](O)c1cccs1 | 53.8 |
| CO[C@](O)(S)Cc1ccc(Cl)cc1 | 52.0 |
| CC(=O)O[C@H](CCl)Cc1cccs1 | 0.0 |

C5H10N2O (±0.8 kJ/mol):

| isomer | ΔH relative to the lowest isomer listed (kJ/mol) |
| --- | --- |
| CC(=O)N[N@]1C[C@@H]1C | 0.0 |
| CC(=O)N[N@]1C[C@H]1C | 0.0 |

C9H15BrN2O2S2 (±1.1 kJ/mol):

| isomer | ΔH relative to the lowest isomer listed (kJ/mol) |
| --- | --- |
| OCNN[C@]12C[C@]3(Br)COCS[C@H]3C[C@H]1S2 | 3.7 |
| OCNN[C@]12C[C@]3(Br)COCS[C@@H]3C[C@H]1S2 | 0.0 |